Proton affinities, calculated (isolated molecules, 298.15 K, from a machine-learned potential, ±0.5 kcal/mol)

CSc1nc(C)cs1

ion formed: atom | proton affinity (kcal/mol)
- CSc1[nH+]c(C)cs1: N | 224.1
- C[SH+]c1nc(C)cs1: S | 194.2

CSc1nc(C=O)cs1

- CSc1[nH+]c(C=O)cs1: N | 217.2
- CSc1nc(C=[OH+])cs1: O | 205.5
- C[SH+]c1nc(C=O)cs1: S | 186.2

CSc1nc(Cl)cs1

- CSc1[nH+]c(Cl)cs1: N | 215.3
- C[SH+]c1nc(Cl)cs1: S | 188.2

CSc1nc(N)cs1

- CSc1[nH+]c(N)cs1: N | 222.5
- CSc1nc([NH3+])cs1: N | 208.9
- C[SH+]c1nc(N)cs1: S | 196.1

CSc1nc(S)cs1

- CSc1[nH+]c(S)cs1: N | 219.4
- C[SH+]c1nc(S)cs1: S | 191.0
- CSc1nc([SH2+])cs1: S | 188.7

Cc1csc(C(=O)O)n1

- Cc1csc(C(=O)O)[nH+]1: N | 215.6
- Cc1csc(C(O)=[OH+])n1: O | 199.6
- Cc1csc(C(=O)[OH2+])n1: O | 179.6

Cc1csc(CO)n1

- Cc1csc(CO)[nH+]1: N | 224.4